Electron affinities of radicals, computed (isolated molecules, 298.15 K, from a machine-learned potential, ±1.9 kJ/mol)

radical	anion	electron affinity (kJ/mol)
CC(=O)NC(C)(C)C[NH]	CC(=O)NC(C)(C)C[NH-]	151.9
[CH2]C(=O)NC(C)(C)CN	[CH2-]C(=O)NC(C)(C)CN	158.1
O=CCNC(=O)[CH]S	O=CCNC(=O)[CH-]S	164.0
CSC(C)[CH]C(N)=O	CSC(C)[CH-]C(N)=O	176.5
O=C[CH]NC(=O)CS	O=C[CH-]NC(=O)CS	199.9
O=CCNC(=O)C[S]	O=CCNC(=O)C[S-]	271.3
CC(=O)[N]C(C)(C)CN	CC(=O)[N-]C(C)(C)CN	275.2
O=C(O)[C]1CCOC1=O	O=C(O)[C-]1CCOC1=O	293.6
CSC(C)CC([NH])=O	CSC(C)CC([NH-])=O	295.7
O=CC[N]C(=O)CS	O=CC[N-]C(=O)CS	338.9
[O]C(=O)C1CCOC1=O	O=C([O-])C1CCOC1=O	385.4